Bond dissociation enthalpy by substituent, computed (gas phase, 298.15 K, from a machine-learned potential, ±3 kJ/mol)

substituent: molecule | product | bond dissociation enthalpy (kJ/mol)
amino: NC(Br)CCc1ccc(C(F)(F)F)cc1 | N[C](Br)CCc1ccc(C(F)(F)F)cc1 + [H] | 402.7
acetyl: CC(=O)C(Br)CCc1ccc(C(F)(F)F)cc1 | CC(=O)[C](Br)CCc1ccc(C(F)(F)F)cc1 + [H] | 370.5
H: FC(F)(F)c1ccc(CCCBr)cc1 | FC(F)(F)c1ccc(CC[CH]Br)cc1 + [H] | 414.9
allyl: C=CCC(Br)CCc1ccc(C(F)(F)F)cc1 | C=CC[C](Br)CCc1ccc(C(F)(F)F)cc1 + [H] | 405.9
fluoro: FC(Br)CCc1ccc(C(F)(F)F)cc1 | F[C](Br)CCc1ccc(C(F)(F)F)cc1 + [H] | 413.6
cyanomethyl: N#CCC(Br)CCc1ccc(C(F)(F)F)cc1 | N#CC[C](Br)CCc1ccc(C(F)(F)F)cc1 + [H] | 406.4